Enthalpies of homolysis of CC(=O)c1c(C(C)C)cnc(B(O)O)c1S(C)(=O)=O, computed (gas phase, 298.15 K, some bonds left out, from a machine-learned potential, ±3 kJ/mol)

bond: radicals formed, enthalpy of homolysis (kJ/mol)
C-C: [CH3] + CC(C)c1cnc(B(O)O)c(S(C)(=O)=O)c1[C]=O, 343
C-C: C[C]=O + CC(C)c1[c]c(S(C)(=O)=O)c(B(O)O)nc1, 386
C-C: CC(=O)c1[c]cnc(B(O)O)c1S(C)(=O)=O + C[CH]C, 426
C-C: C[CH]c1cnc(B(O)O)c(S(C)(=O)=O)c1C(C)=O + [CH3], 321
C-B: CC(=O)c1c(S(C)(=O)=O)[c]ncc1C(C)C + O[B]O, 474
C-S: CC(=O)c1[c]c(B(O)O)ncc1C(C)C + C[S](=O)=O, 321
C-S: CC(=O)c1c(C(C)C)cnc(B(O)O)c1[S](=O)=O + [CH3], 307
C-H: [CH2]C(=O)c1c(C(C)C)cnc(B(O)O)c1S(C)(=O)=O + [H], 404
C-H: C[C](C)c1cnc(B(O)O)c(S(C)(=O)=O)c1C(C)=O + [H], 372
C-H: [CH2]C(C)c1cnc(B(O)O)c(S(C)(=O)=O)c1C(C)=O + [H], 426
C-H: CC(=O)c1c(C(C)C)[c]nc(B(O)O)c1S(C)(=O)=O + [H], 442
O-H: CC(=O)c1c(C(C)C)cnc(B([O])O)c1S(C)(=O)=O + [H], 486
C-H: [CH2]S(=O)(=O)c1c(B(O)O)ncc(C(C)C)c1C(C)=O + [H], 439